**Interaction energies, calculated (gas phase, molecules kept rigid in the shapes that they have in contact, zero with the same shapes far apart, ±0.004 eV)**

C#C/C(C)=N/O and CNC(C)=O (N-methylacetamide), H···O:

distance (Å)  energy (eV)
1.68          -0.099
1.88          -0.213
2.08          -0.238
2.28          -0.224
2.48          -0.197
2.78          -0.153
3.08          -0.116
3.58          -0.073
4.08          -0.047
5.08          -0.022
6.08          -0.012
8.08          -0.005

F (hydrogen fluoride) and CC(C)=O (acetone), H···O:

distance (Å)  energy (eV)
1.27          -0.068
1.47          -0.412
1.67          -0.481
1.87          -0.447
2.07          -0.381
2.37          -0.282
2.67          -0.203
3.17          -0.119
3.67          -0.074
4.67          -0.033
5.67          -0.017
7.67          -0.007